**Conformers, calculated (isolated molecules, atoms numbered as in the SMILES, hydrogens last, ±0.1 kcal/mol)**

**CC[C@H]1CO[C@H](C(N)=O)C1**

conformer: shape | ΔE (kcal/mol)
1: C1-C2-C3-C4 180°; O5-C6-C7-N8 5°; C6-C7-N8-H20 174° | 0.00
2: C1-C2-C3-C4 63°; O5-C6-C7-N8 3°; C6-C7-N8-H20 174° | 0.06
3: C1-C2-C3-C4 73°; O5-C6-C7-N8 -4°; C6-C7-N8-H20 175° | 0.84

**CC[C@H]1CO[C@H](C)C1**

conformer: shape; ΔE (kcal/mol)
1: C1-C2-C3-C4 174°; 0.00
2: C1-C2-C3-C4 64°; 0.36
3: C1-C2-C3-C4 73°; 0.67
4: C1-C2-C3-C4 179°; 0.78
5: C1-C2-C3-C4 -59°; 1.66

**CC[C@H]1CO[C@@H](C)C1**

1: C1-C2-C3-C4 179°; 0.00
2: C1-C2-C3-C4 62°; 0.04
3: C1-C2-C3-C4 -69°; 1.45

**CC[C@H]1CO[C@@H](C2CC2)C1**

conformer: shape | ΔE (kcal/mol)
1: C1-C2-C3-C4 -180°; O5-C6-C7-C8 -32° | 0.00
2: C1-C2-C3-C4 63°; O5-C6-C7-C8 39° | 0.04
3: C1-C2-C3-C4 178°; O5-C6-C7-C8 -152° | 0.23
4: C1-C2-C3-C4 62°; O5-C6-C7-C8 -150° | 0.30
5: C1-C2-C3-C4 180°; O5-C6-C7-C8 150° | 1.50

**CC[C@H]1CO[C@H](CC)C1**

1: C1-C2-C3-C4 62°; O5-C6-C7-C8 61° | 0.00
2: C1-C2-C3-C4 -180°; O5-C6-C7-C8 57° | 0.27
3: C1-C2-C3-C4 180°; O5-C6-C7-C8 -62° | 0.41
4: C1-C2-C3-C4 65°; O5-C6-C7-C8 -63° | 0.52
5: C1-C2-C3-C4 179°; O5-C6-C7-C8 61° | 0.71

**CC[C@H]1CO[C@H](Cl)C1**

conformer: shape; ΔE (kcal/mol)
1: C1-C2-C3-C4 179°; 0.00
2: C1-C2-C3-C4 65°; 0.05
3: C1-C2-C3-C4 180°; 0.07
4: C1-C2-C3-C4 -66°; 1.38